**Calculated conformers (isolated molecules, atoms numbered as in the SMILES, hydrogens last, machine-learned potential, ±0.1 kcal/mol)**

**OC[C@H]1C[C@H](Cl)CO1**

conformer,shape,energy above the lowest (kcal/mol)
1,H9-O1-C2-C3 -57°; O1-C2-C3-C4 -59°,0.00
2,H9-O1-C2-C3 -60°; O1-C2-C3-C4 -55°,0.39
3,H9-O1-C2-C3 53°; O1-C2-C3-C4 -176°,1.03
4,H9-O1-C2-C3 51°; O1-C2-C3-C4 -173°,1.28
5,H9-O1-C2-C3 -156°; O1-C2-C3-C4 -50°,2.23

17
OC[C@H]1C[C@H](Cl)CO1 conformer 1, 0.00 kcal/mol
O 1.9348 -1.4775 -0.3236
C 1.4792 -0.9991 0.9252
C 0.2248 -0.1650 0.7810
C 0.3568 1.0513 -0.1216
C -1.0589 1.2147 -0.6425
Cl -2.0757 2.0577 0.5731
C -1.5025 -0.2297 -0.8056
O -0.7660 -0.9892 0.1492
H 1.2008 -1.9704 -0.7008
H 1.2774 -1.8270 1.6093
H 2.2800 -0.3939 1.3478
H -0.1340 0.1283 1.7722
H 1.0183 0.8116 -0.9556
H 0.7243 1.9334 0.3948
H -1.1390 1.7925 -1.5570
H -1.2525 -0.5743 -1.8128
H -2.5679 -0.3635 -0.6332

17
OC[C@H]1C[C@H](Cl)CO1 conformer 2, 0.39 kcal/mol
O 0.6448 2.1322 0.5869
C 0.0993 1.2385 1.5365
C -0.1925 -0.1093 0.9178
C -1.1097 -0.0529 -0.3178
C -0.1865 -0.4644 -1.4579
Cl -1.0114 -1.3391 -2.7690
C 0.8376 -1.3301 -0.7465
O 1.0670 -0.6331 0.4640
H 1.4569 1.7253 0.2738
H 0.7773 1.1044 2.3835
H -0.8237 1.6855 1.9016
H -0.6039 -0.7778 1.6795
H -1.5251 0.9395 -0.4711
H -1.9236 -0.7697 -0.2310
H 0.2901 0.3994 -1.9118
H 1.7817 -1.4226 -1.2760
H 0.4215 -2.3257 -0.5625

17
OC[C@H]1C[C@H](Cl)CO1 conformer 3, 1.03 kcal/mol
O 1.3897 -2.5481 0.3454
C 1.3666 -1.3465 -0.3946
C 0.5730 -0.2759 0.3127
C 0.4174 1.0191 -0.4676
C -0.9117 1.5427 0.0497
Cl -0.6788 2.3706 1.6228
C -1.7090 0.2606 0.2236
O -0.7631 -0.7686 0.4942
H 0.4744 -2.7682 0.5382
H 0.9394 -1.5066 -1.3906
H 2.4016 -1.0254 -0.5086
H 1.0078 -0.0887 1.2979
H 0.3162 0.8030 -1.5342
H 1.2363 1.7170 -0.3189
H -1.3963 2.2610 -0.6030
H -2.2379 0.0336 -0.7061
H -2.4255 0.3203 1.0392

17
OC[C@H]1C[C@H](Cl)CO1 conformer 4, 1.28 kcal/mol
O 2.0302 -1.0980 1.7505
C 0.8705 -0.3009 1.6678
C 0.0238 -0.6731 0.4738
C -1.1668 0.2714 0.2460
C -0.7723 1.0223 -1.0213
Cl -2.1623 1.5376 -2.0026
C 0.0976 0.0039 -1.7348
O 0.8676 -0.5529 -0.6866
H 2.4522 -1.0584 0.8878
H 1.1255 0.7633 1.6002
H 0.3066 -0.4614 2.5859
H -0.2973 -1.7132 0.5610
H -1.3317 0.9420 1.0877
H -2.0831 -0.2863 0.0663
H -0.2012 1.9188 -0.7981
H -0.5321 -0.7515 -2.2160
H 0.7727 0.4365 -2.4676

**O=C(CC(F)F)OC[SiH3]**

conformer,shape,energy above the lowest (kcal/mol)
1,O1-C2-C3-C4 30°; C2-C3-C4-F5 71°; O1-C2-O7-C8 1°; C2-O7-C8-Si9 -180°,0.00
2,O1-C2-C3-C4 34°; C2-C3-C4-F5 69°; O1-C2-O7-C8 0°; C2-O7-C8-Si9 -87°,0.27
3,O1-C2-C3-C4 29°; C2-C3-C4-F5 -172°; O1-C2-O7-C8 1°; C2-O7-C8-Si9 87°,0.32
4,O1-C2-C3-C4 134°; C2-C3-C4-F5 -62°; O1-C2-O7-C8 -2°; C2-O7-C8-Si9 180°,0.59
5,O1-C2-C3-C4 -133°; C2-C3-C4-F5 59°; O1-C2-O7-C8 2°; C2-O7-C8-Si9 90°,0.86

17
O=C(CC(F)F)OC[SiH3] conformer 1, 0.00 kcal/mol
O -0.5053 1.0760 1.3380
C 0.1499 0.3002 0.6938
C 1.3202 -0.4821 1.2301
C 1.1529 -0.7629 2.6993
F 0.1674 -1.6810 2.8761
F 2.2985 -1.3075 3.1853
O -0.0482 0.0455 -0.6076
C -1.1222 0.7977 -1.2162
Si -1.2262 0.2778 -3.0214
H 1.4429 -1.4178 0.6906
H 2.2194 0.1172 1.0867
H 0.9050 0.1160 3.2881
H -0.9198 1.8641 -1.1099
H -2.0499 0.5971 -0.6795
H -1.4994 -1.1668 -3.1089
H -2.3277 1.0369 -3.6426
H 0.0426 0.5896 -3.7021

17
O=C(CC(F)F)OC[SiH3] conformer 2, 0.27 kcal/mol
O -1.4576 -0.1775 0.2361
C -0.3973 -0.5777 -0.1722
C -0.1531 -1.0388 -1.5857
C -0.9810 -0.2413 -2.5575
F -0.5153 1.0340 -2.6102
F -0.8443 -0.7687 -3.8017
O 0.7047 -0.7009 0.5745
C 0.5609 -0.3140 1.9644
Si 0.8805 1.5345 2.1879
H -0.4469 -2.0863 -1.6547
H 0.8982 -0.9567 -1.8485
H -2.0377 -0.2052 -2.3062
H -0.4305 -0.5938 2.3164
H 1.3038 -0.9049 2.4955
H -0.0331 2.3135 1.3380
H 0.6717 1.8622 3.6113
H 2.2770 1.8215 1.8128

17
O=C(CC(F)F)OC[SiH3] conformer 3, 0.32 kcal/mol
O 1.1255 0.3688 0.7064
C -0.0236 0.3255 0.3482
C -1.2079 0.3702 1.2782
C -0.8886 1.1514 2.5244
F -1.9123 1.0209 3.4082
F -0.7890 2.4715 2.2206
O -0.4166 0.1994 -0.9239
C 0.6515 0.0867 -1.8968
Si 1.2068 -1.7062 -2.1024
H -1.4531 -0.6539 1.5606
H -2.0735 0.8059 0.7855
H 0.0343 0.8460 3.0096
H 0.2270 0.4719 -2.8213
H 1.4803 0.7260 -1.5974
H 1.6248 -2.2588 -0.8038
H 2.3298 -1.7263 -3.0586
H 0.0846 -2.4990 -2.6374

17
O=C(CC(F)F)OC[SiH3] conformer 4, 0.59 kcal/mol
O -2.2615 0.3938 -0.0907
C -1.2454 -0.2290 -0.2262
C -1.0975 -1.4811 -1.0523
C 0.1255 -1.4534 -1.9329
F 0.0302 -0.4216 -2.8121
F 0.1757 -2.5980 -2.6610
O -0.0792 0.0928 0.3664
C -0.1172 1.2908 1.1732
Si 1.5991 1.5395 1.9023
H -1.0165 -2.3353 -0.3805
H -1.9820 -1.5980 -1.6721
H 1.0620 -1.3481 -1.3915
H -0.8774 1.1805 1.9473
H -0.4204 2.1322 0.5493
H 2.5875 1.6598 0.8164
H 1.5742 2.7798 2.6995
H 1.9429 0.3955 2.7650

**CSc1nsc2c1[C@H](C(=O)Nc1ccccc1)CCC2**

conformer,shape,energy above the lowest (kcal/mol)
1,C1-S2-C3-N4 1°; C7-C8-C9-O10 176°; C8-C9-N11-C12 176°; C9-N11-C12-C13 8°,0.00
2,C1-S2-C3-N4 -4°; C7-C8-C9-O10 -137°; C8-C9-N11-C12 176°; C9-N11-C12-C13 7°,0.54
3,C1-S2-C3-N4 2°; C7-C8-C9-O10 151°; C8-C9-N11-C12 179°; C9-N11-C12-C13 2°,1.58
4,C1-S2-C3-N4 1°; C7-C8-C9-O10 -54°; C8-C9-N11-C12 -179°; C9-N11-C12-C13 -4°,1.95
5,C1-S2-C3-N4 1°; C7-C8-C9-O10 -50°; C8-C9-N11-C12 179°; C9-N11-C12-C13 178°,1.97